## Interaction energies of C=COC(C)=O (vinyl acetate) and CC=O (acetaldehyde), C···C (computed, isolated molecules, molecules kept rigid in the shapes that they have in contact, zero with the same shapes far apart, ±0.004 eV)

distance (Å),interaction energy (eV)
2.78,-0.091
2.98,-0.194
3.18,-0.216
3.38,-0.204
3.58,-0.179
3.88,-0.139
4.18,-0.105
4.68,-0.067
5.18,-0.044
6.18,-0.020
7.18,-0.011
9.18,-0.004